**Calculated bond strengths of CC(NC(=O)c1ccccc1)c1ccccc1 (gas phase, 298.15 K, ±3 kJ/mol)**

| bond | radicals formed | bond dissociation enthalpy (kJ/mol) |
| --- | --- | --- |
| C-H | CC(NC(=O)c1ccccc1)c1cc[c]cc1 + [H] | 472.3 |
| C-H | CC(NC(=O)c1cc[c]cc1)c1ccccc1 + [H] | 471.9 |
| C-H | CC(NC(=O)c1c[c]ccc1)c1ccccc1 + [H] | 471.4 |
| C-H | CC(NC(=O)c1ccccc1)c1c[c]ccc1 + [H] | 471.0 |
| C-H | CC(NC(=O)c1ccccc1)c1[c]cccc1 + [H] | 468.4 |
| C-H | CC(NC(=O)c1[c]cccc1)c1ccccc1 + [H] | 464.8 |
| N-H | CC([N]C(=O)c1ccccc1)c1ccccc1 + [H] | 441.3 |
| C-H | [CH2]C(NC(=O)c1ccccc1)c1ccccc1 + [H] | 427.5 |
| C-C | CC(N[C]=O)c1ccccc1 + [c]1ccccc1 | 422.4 |
| C-N | CC([NH])c1ccccc1 + O=[C]c1ccccc1 | 403.5 |
| C-C | C[CH]NC(=O)c1ccccc1 + [c]1ccccc1 | 398.4 |
| C-H | C[C](NC(=O)c1ccccc1)c1ccccc1 + [H] | 353.2 |
| C-N | C[CH]c1ccccc1 + [NH]C(=O)c1ccccc1 | 344.4 |
| C-C | [CH3] + O=C(N[CH]c1ccccc1)c1ccccc1 | 302.0 |